Calculated geometry and vibrations (isolated molecules, Å, at the energy minimum)

CC(=O)N(c1nnon1)C(F)(F)F, C4H3F3N4O2:

Frequencies (harmonic, cm-1): 31, 40, 84, 99, 101, 167, 192, 344, 352, 364, 382, 420, 465, 564, 579, 617, 634, 640, 670, 739, 773, 920, 964, 1026, 1050, 1053, 1068, 1122, 1210, 1230, 1298, 1326, 1365, 1415, 1483, 1497, 1497, 1599, 1804, 3074, 3154, 3185
Zero-point energy: 243 kJ/mol
Entropy at 298.15 K (vibrations below 60 cm^-1 counted as 60): 447.3 J/(mol K)
Rotational constants (GHz): 1.284, 0.694, 0.540

16
CC(=O)N(c1nnon1)C(F)(F)F C4H3F3N4O2
C 1.5896 -1.6454 -0.5348
C 1.1726 -0.3637 0.1208
O 1.9073 0.3362 0.7662
N -0.1715 0.0578 -0.0471
C -0.5250 1.2462 0.5925
N -0.2883 2.4932 0.0579
N -0.7088 3.3330 0.8819
O -1.2391 2.6267 1.9815
N -1.0953 1.3113 1.7558
C -1.1809 -0.6967 -0.7038
F -2.2845 0.0267 -0.7962
F -0.8047 -1.0492 -1.9302
F -1.4763 -1.8218 -0.0512
H 2.5729 -1.8939 -0.1528
H 1.6405 -1.5080 -1.6127
H 0.8915 -2.4523 -0.3277

CC(=O)N(c1nnsc1C#N)C(F)F, C6H4F2N4OS:

Frequencies (harmonic, cm-1): 32, 39, 72, 82, 94, 132, 144, 163, 193, 291, 320, 357, 395, 463, 493, 498, 549, 560, 577, 614, 638, 642, 676, 760, 836, 948, 990, 1063, 1065, 1110, 1154, 1170, 1199, 1292, 1315, 1371, 1395, 1409, 1426, 1479, 1490, 1555, 1793, 2287, 3057, 3132, 3181, 3193
Zero-point energy: 285 kJ/mol
Entropy at 298.15 K (vibrations below 60 cm^-1 counted as 60): 484.7 J/(mol K)
Rotational constants (GHz): 0.821, 0.525, 0.471

18
CC(=O)N(c1nnsc1C#N)C(F)F C6H4F2N4OS
C 0.3998 -2.0886 -0.7602
C -0.1146 -1.5773 0.5542
O -0.3170 -2.2748 1.5168
N -0.3412 -0.1907 0.6143
C -0.2815 0.6310 -0.5177
N -1.2214 0.5267 -1.5010
N -1.0517 1.3521 -2.4695
S 0.2840 2.3422 -2.2337
C 0.6647 1.6056 -0.7583
C 1.8024 1.9234 0.0245
N 2.7563 2.1788 0.6295
C -0.8980 0.3614 1.8041
F -2.1589 0.7913 1.5780
F -0.1923 1.4522 2.1747
H -0.3809 -2.0138 -1.5158
H 1.2559 -1.5075 -1.1002
H 0.6842 -3.1260 -0.6274
H -0.8898 -0.3860 2.5877

CC(=O)N(c1noc(C(F)(F)F)n1)[C@](N)(C(C)=O)[C@H](O)CO, C10H13F3N4O5:

Frequencies (harmonic, cm-1): 11, 25, 38, 73, 79, 95, 105, 116, 121, 128, 142, 150, 156, 170, 178, 209, 246, 269, 279, 292, 336, 340, 341, 362, 385, 399, 423, 445, 459, 493, 513, 528, 558, 568, 586, 598, 623, 631, 668, 733, 754, 770, 785, 837, 894, 936, 950, 971, 984, 996, 1013, 1033, 1046, 1065, 1084, 1094, 1103, 1119, 1143, 1187, 1214, 1221, 1227, 1239, 1263, 1298, 1328, 1335, 1353, 1359, 1395, 1403, 1410, 1437, 1451, 1458, 1474, 1479, 1489, 1492, 1506, 1572, 1658, 1677, 1752, 1784, 3016, 3051, 3061, 3101, 3117, 3128, 3139, 3161, 3176, 3482, 3555, 3653, 3796
Zero-point energy: 672 kJ/mol
Entropy at 298.15 K (vibrations below 60 cm^-1 counted as 60): 642.7 J/(mol K)
Rotational constants (GHz): 0.431, 0.201, 0.163

35
CC(=O)N(c1noc(C(F)(F)F)n1)[C@](N)(C(C)=O)[C@H](O)CO C10H13F3N4O5
C -0.7222 2.7008 1.8820
C -0.0842 1.3413 1.9624
O 0.5365 0.9619 2.9350
N -0.1904 0.5125 0.8526
C -1.0504 0.8474 -0.1922
N -2.3395 0.9520 -0.0146
O -2.8080 1.3252 -1.2715
C -1.7331 1.3865 -2.0528
C -1.9427 1.8007 -3.4877
F -2.1522 3.1142 -3.5581
F -3.0014 1.1855 -3.9978
F -0.8785 1.5033 -4.2100
N -0.6168 1.1252 -1.4686
C 0.4194 -0.8265 0.9382
N -0.3555 -1.6455 1.8557
C 1.9056 -0.7065 1.3458
C 2.7239 0.3928 0.7274
O 2.3792 -1.5562 2.0606
C 0.3678 -1.5247 -0.4428
O -0.9825 -1.8217 -0.7539
C 1.1853 -2.8108 -0.5020
O 0.9691 -3.4380 -1.7448
H -0.3031 3.3028 2.6808
H -0.5400 3.1760 0.9197
H -1.7985 2.6158 2.0169
H -0.5436 -1.0972 2.6872
H 0.2489 -2.3978 2.1740
H 2.3806 0.6369 -0.2769
H 3.7667 0.0908 0.7131
H 2.6271 1.2864 1.3436
H 0.7292 -0.8516 -1.2190
H -1.3771 -2.0841 0.0936
H 0.9107 -3.4722 0.3264
H 2.2512 -2.6054 -0.4294
H 0.0183 -3.4198 -1.8930

CC(=O)N1[C@H](B(O)O)N[C@H]2[C@H]1C[C@@H](Cl)C[C@]2(N)F, C9H16BClFN3O3:

Frequencies (harmonic, cm-1): 26, 57, 68, 96, 100, 129, 167, 190, 204, 229, 238, 240, 265, 293, 311, 334, 360, 370, 383, 414, 440, 476, 493, 515, 547, 578, 585, 599, 626, 641, 695, 713, 733, 771, 791, 809, 862, 873, 906, 928, 932, 956, 981, 985, 1035, 1046, 1064, 1076, 1081, 1106, 1124, 1128, 1131, 1161, 1193, 1208, 1242, 1274, 1285, 1290, 1303, 1320, 1338, 1362, 1377, 1388, 1396, 1397, 1409, 1414, 1431, 1446, 1474, 1479, 1493, 1500, 1502, 1514, 1652, 1678, 2972, 2990, 3034, 3055, 3057, 3060, 3108, 3112, 3138, 3153, 3170, 3530, 3539, 3638, 3678, 3775
Zero-point energy: 725 kJ/mol
Entropy at 298.15 K (vibrations below 60 cm^-1 counted as 60): 547.2 J/(mol K)
Rotational constants (GHz): 0.550, 0.286, 0.226

34
CC(=O)N1[C@H](B(O)O)N[C@H]2[C@H]1C[C@@H](Cl)C[C@]2(N)F C9H16BClFN3O3
C 0.6516 3.2307 -0.2859
C -0.3895 2.3784 -0.9639
O -1.1304 2.8704 -1.8171
N -0.5157 1.0805 -0.6151
C -1.5993 0.2796 -1.2430
B -3.0819 0.7526 -0.8143
O -3.8162 -0.0887 -0.0435
O -3.6063 1.9293 -1.2022
N -1.3346 -1.0891 -0.7336
C 0.0800 -1.1150 -0.4142
C 0.2948 0.2299 0.2613
C 1.7907 0.4643 0.3882
C 2.4048 -0.6590 1.2293
Cl 2.0093 -0.3896 2.9633
C 2.0127 -2.0660 0.7834
C 0.5320 -2.2517 0.4747
N -0.2657 -2.3587 1.6239
F 0.4507 -3.4290 -0.3248
H 1.6430 3.0226 -0.6839
H 0.6663 3.0727 0.7902
H 0.4015 4.2643 -0.4996
H -1.4589 0.3433 -2.3287
H -3.2700 -0.8550 0.1649
H -2.9280 2.4499 -1.6579
H -1.5482 -1.7689 -1.4528
H 0.7035 -1.1458 -1.3190
H -0.1504 0.1962 1.2587
H 2.2523 0.4512 -0.6035
H 2.0356 1.4077 0.8637
H 3.4875 -0.5757 1.1905
H 2.3335 -2.7975 1.5242
H 2.5528 -2.2775 -0.1412
H -1.2424 -2.4574 1.3888
H 0.0348 -3.0991 2.2391

CC(=O)N1[C@H](B(O)O)N[C@H]2[C@H]1C[C@@H](Cl)C[C@@]2(N)F, C9H16BClFN3O3:

Frequencies (harmonic, cm-1): 36, 63, 92, 98, 112, 123, 130, 153, 169, 201, 210, 238, 267, 299, 306, 333, 350, 359, 383, 402, 426, 442, 469, 502, 515, 543, 567, 584, 596, 617, 633, 642, 690, 747, 777, 820, 829, 885, 898, 912, 917, 968, 979, 1003, 1006, 1030, 1061, 1063, 1066, 1094, 1107, 1121, 1150, 1166, 1190, 1224, 1233, 1257, 1274, 1292, 1297, 1308, 1314, 1354, 1369, 1385, 1388, 1396, 1404, 1419, 1428, 1458, 1468, 1474, 1484, 1493, 1498, 1505, 1660, 1688, 3024, 3026, 3033, 3049, 3052, 3055, 3108, 3111, 3119, 3124, 3171, 3469, 3519, 3613, 3865, 3905
Zero-point energy: 722 kJ/mol
Entropy at 298.15 K (vibrations below 60 cm^-1 counted as 60): 554.3 J/(mol K)
Rotational constants (GHz): 0.618, 0.283, 0.225

34
CC(=O)N1[C@H](B(O)O)N[C@H]2[C@H]1C[C@@H](Cl)C[C@@]2(N)F C9H16BClFN3O3
C -1.9615 2.5559 0.5241
C -1.3386 1.5703 1.4721
O -1.3225 1.7519 2.6901
N -0.7970 0.4430 0.9623
C 0.0362 -0.3773 1.8978
B 0.5722 0.5092 3.1188
O 1.5348 1.4154 2.7725
O 0.3895 0.2140 4.4377
N 1.1224 -0.8971 1.0662
C 0.4671 -1.0432 -0.2229
C -0.3486 0.2323 -0.4108
C -1.3695 0.0033 -1.5079
C -0.6111 -0.2992 -2.8039
Cl 0.1113 1.2241 -3.4386
C 0.4469 -1.3954 -2.6649
C 1.3358 -1.3190 -1.4239
N 2.0690 -2.5159 -1.2528
F 2.2038 -0.2116 -1.5733
H -2.8831 2.1494 0.1097
H -1.2906 2.7836 -0.3039
H -2.1881 3.4620 1.0751
H -0.5715 -1.2231 2.2312
H 1.8668 1.8920 3.5357
H -0.3448 -0.3773 4.5964
H 1.8300 -0.1700 0.9915
H -0.2296 -1.8837 -0.1375
H 0.3228 1.0411 -0.7121
H -1.9941 -0.8584 -1.2553
H -2.0219 0.8583 -1.6704
H -1.3143 -0.5977 -3.5767
H 1.0741 -1.4199 -3.5557
H -0.0810 -2.3488 -2.6033
H 2.7321 -2.6541 -2.0023
H 2.5532 -2.5141 -0.3651

CC(=O)N1[C@H](B(O)O)N[C@H]2[C@@H]1C[C@H](Cl)C[C@@]2(N)F, C9H16BClFN3O3:

Frequencies (harmonic, cm-1): 32, 60, 68, 74, 85, 116, 124, 144, 174, 195, 221, 248, 265, 290, 309, 312, 349, 373, 389, 404, 429, 435, 456, 508, 534, 546, 556, 599, 601, 617, 643, 676, 698, 722, 771, 805, 826, 875, 900, 920, 945, 970, 988, 1000, 1010, 1033, 1049, 1060, 1077, 1087, 1092, 1135, 1145, 1150, 1195, 1210, 1241, 1250, 1260, 1289, 1304, 1315, 1330, 1346, 1359, 1373, 1392, 1397, 1400, 1410, 1429, 1454, 1467, 1483, 1487, 1496, 1506, 1523, 1667, 1678, 3002, 3041, 3058, 3066, 3069, 3072, 3115, 3128, 3135, 3136, 3159, 3508, 3517, 3610, 3861, 3900
Zero-point energy: 722 kJ/mol
Entropy at 298.15 K (vibrations below 60 cm^-1 counted as 60): 562.8 J/(mol K)
Rotational constants (GHz): 0.572, 0.289, 0.217

34
CC(=O)N1[C@H](B(O)O)N[C@H]2[C@@H]1C[C@H](Cl)C[C@@]2(N)F C9H16BClFN3O3
C -3.2668 -0.3986 -0.6088
C -2.3640 0.8045 -0.6138
O -2.7087 1.8688 -1.1314
N -1.1523 0.7173 -0.0374
C -0.2967 1.9254 -0.0421
B -0.4335 2.7042 -1.4301
O 0.0073 2.0075 -2.5167
O -0.7158 4.0286 -1.5613
N 1.0438 1.4151 0.1954
C 0.8424 0.2300 1.0216
C -0.4614 -0.4366 0.5155
C -0.1434 -1.5189 -0.5051
C 0.6855 -2.6312 0.1378
Cl -0.4025 -3.8965 0.8188
C 1.6008 -2.1320 1.2598
C 2.0478 -0.7075 1.0042
N 3.0200 -0.2772 1.9315
F 2.5846 -0.7006 -0.3190
H -3.2088 -0.8864 -1.5810
H -3.0128 -1.1217 0.1624
H -4.2868 -0.0521 -0.4703
H -0.5951 2.5477 0.8090
H -0.0689 2.5217 -3.3229
H -1.1160 4.4076 -0.7795
H 1.4396 1.1208 -0.6912
H 0.6962 0.5445 2.0562
H -1.0227 -0.8639 1.3496
H 0.4317 -1.0742 -1.3179
H -1.0486 -1.9409 -0.9351
H 1.2626 -3.1437 -0.6245
H 2.4662 -2.7854 1.3657
H 1.0657 -2.1414 2.2087
H 3.8619 -0.8321 1.8674
H 3.2490 0.6969 1.7847